Calculated bond dissociation enthalpy by substituent (isolated molecules, 298.15 K, from a machine-learned potential, ±0.6 kcal/mol):

substituent: molecule; product; bond dissociation enthalpy (kcal/mol)
acetamido: CC(=O)Nc1ccc(-c2ccccc2)cc1; CC(=O)Nc1c[c]c(-c2ccccc2)cc1 + [H]; 112.4
phenyl: c1ccc(-c2ccc(-c3ccccc3)cc2)cc1; [c]1cc(-c2ccccc2)ccc1-c1ccccc1 + [H]; 112.4
methoxy: (4-methoxyphenyl)benzene (COc1ccc(-c2ccccc2)cc1); COc1c[c]c(-c2ccccc2)cc1 + [H]; 112.3
acetyl: CC(=O)c1ccc(-c2ccccc2)cc1; CC(=O)c1c[c]c(-c2ccccc2)cc1 + [H]; 112.5
cyclopropyl: c1ccc(-c2ccc(C3CC3)cc2)cc1; [c]1cc(C2CC2)ccc1-c1ccccc1 + [H]; 112.3